Reaction thermochemistry (calculated, gas phase, 298.15 K, ±0.6 kcal/mol)

| reaction | heat of reaction (kcal/mol) |
| --- | --- |
| C#CCC(C)CC#C + [H][H] -> C#CCC(C)CC=C | -39.7 |
| C#CCC(C)CC#C + ClCl -> C#CCC(C)C(Cl)C#C + Cl | -27.0 |
| C#CCC(C)CC#C + ClCl -> C#CCC(CCl)CC#C + Cl | -28.5 |
| C#CCC(C)CC#C + C -> C#CCC + C#CCCC | 5.2 |
| C#CCC(C)CC#C + C -> C#C + C#CCC(C)CC | 8.0 |
| C#CCC(C)CC#N + C -> C#CCC(C)C + CC#N | 2.6 |
| C#CCC(C)CC#N + O -> C#CCC(C)CC(N)=O | -17.3 |
| C#CCC(C)CC#N + ClCl -> C#CC(Cl)C(C)CC#N + Cl | -26.1 |
| C#CCC(C)CC#N + ClCl -> C#CCC(C)(Cl)CC#N + Cl | -30.3 |
| C#CCC(C)CC#N + [H][H] -> C=CCC(C)CC#N | -40.1 |
| C#CCC(C)CC#N + C -> C#CC + CC(C)CC#N | 2.5 |
| C#CCC(C)CC(=O)O + CO -> C#CCC(C)CC(=O)OC + O | -4.9 |
| C#CCC(C)CC(=O)O -> C#CCC(C)C + O=C=O | -6.2 |
| C#CCC(C)CC(=O)O + [H][H] -> C=CCC(C)CC(=O)O | -39.4 |
| C#CCC(C)CC(=O)O + ClCl -> C#CCC(C)C(Cl)C(=O)O + Cl | -25.3 |
| C#CCC(C)CC(=O)O + C -> C#C + CCC(C)CC(=O)O | 8.5 |
| C#CCC(C)CC(=O)O + C -> C#CCC + CCCC(=O)O | 5.2 |
| C#CCC(C)CC(=O)O + CN -> C#CCC(C)CC(=O)NC + O | -7.0 |
| C#CCC(C)CC(=O)O + ClCl -> C#CC(Cl)C(C)CC(=O)O + Cl | -26.5 |